Conformers (calculated, gas phase, atoms numbered as in the SMILES, hydrogens last, ±0.004 eV):

**C[C@]12CCCC[C@]1(S(N)(=O)=O)CCCNC2**

conformer	shape	ΔE (eV)
1	C6-C7-S8-N9 -155°; C7-S8-N9-H28 83°; C1 on C2 axial; C16 on C2 equatorial; S8 on C7 axial; C12 on C7 equatorial; hydrogen bond N9-H···N15 1.92 Å	0.000
2	C6-C7-S8-N9 -66°; C7-S8-N9-H28 -113°; C1 on C2 axial; C16 on C2 equatorial; S8 on C7 axial; C12 on C7 equatorial	0.038
3	C6-C7-S8-N9 -143°; C7-S8-N9-H28 165°; C1 on C2 axial; C16 on C2 equatorial; S8 on C7 axial; C12 on C7 equatorial; hydrogen bond N9-H···N15 2.07 Å	0.054
4	C6-C7-S8-N9 50°; C7-S8-N9-H28 -114°; C1 on C2 axial; C16 on C2 equatorial; S8 on C7 axial; C12 on C7 equatorial	0.132
5	C6-C7-S8-N9 -51°; C7-S8-N9-H28 -127°; C1 on C2 axial; C16 on C2 equatorial; S8 on C7 axial; C12 on C7 equatorial	0.159

**C[C@]12CCCC[C@]1([N+](=O)[O-])[C@@H]1CCOC[C@H]1NC2**

conformer	shape	ΔE (eV)
1	C6-C7-N8-O9 135°	0.000
2	C6-C7-N8-O9 119°	0.065

**C[C@]12CCCC[C@@]1([N+](=O)[O-])[C@H]1CCOC[C@@H]1NC2**

conformer	shape	ΔE (eV)
1	C6-C7-N8-O9 171°	0.000
2	C6-C7-N8-O9 138°	0.007
3	C6-C7-N8-O9 171°	0.051

**C[C@]12CCCC[C@H]1[C@H](C(=O)O)[C@H](N)C2**

conformer	shape	ΔE (eV)
1	C7-C8-C9-O10 -2°; C8-C9-O11-H28 -180°; C8-C12-N13-H30 78°; C1 on C2 axial; C14 on C2 equatorial; C8 on C7 axial	0.000
2	C7-C8-C9-O10 85°; C8-C9-O11-H28 -17°; C8-C12-N13-H30 89°; C1 on C2 axial; C14 on C2 equatorial; C8 on C7 axial; hydrogen bond O11-H···N13 1.74 Å	0.009
3	C7-C8-C9-O10 -106°; C8-C9-O11-H28 -180°; C8-C12-N13-H30 67°; C1 on C2 axial; C14 on C2 equatorial; C8 on C7 axial; hydrogen bond N13-H···O10 2.16 Å	0.052
4	C7-C8-C9-O10 119°; C8-C9-O11-H28 -180°; C8-C12-N13-H30 166°; C1 on C2 axial; C14 on C2 equatorial; C8 on C7 axial	0.061
5	C7-C8-C9-O10 -140°; C8-C9-O11-H28 179°; C8-C12-N13-H30 -169°; hydrogen bond N13-H···O10 2.27 Å	0.111

**C[C@]12CCCC[C@H]1[C@@H](C(=O)O)[C@H](N)C2**

conformer	shape	ΔE (eV)
1	C7-C8-C9-O10 124°; C8-C9-O11-H28 -179°; C8-C12-N13-H30 68°; C1 on C2 equatorial; C14 on C2 axial; C8 on C7 equatorial	0.000
2	C7-C8-C9-O10 -20°; C8-C9-O11-H28 -1°; C8-C12-N13-H30 171°; C1 on C2 equatorial; C14 on C2 axial; C8 on C7 equatorial; hydrogen bond O11-H···N13 1.88 Å	0.000
3	C7-C8-C9-O10 -28°; C8-C9-O11-H28 176°; C8-C12-N13-H30 67°; C1 on C2 equatorial; C14 on C2 axial; C8 on C7 equatorial	0.044
4	C7-C8-C9-O10 101°; C8-C9-O11-H28 178°; C8-C12-N13-H30 169°; C1 on C2 equatorial; C14 on C2 axial; C8 on C7 equatorial	0.054
5	C7-C8-C9-O10 104°; C8-C9-O11-H28 180°; C8-C12-N13-H30 72°; C1 on C2 axial; C14 on C2 equatorial; C8 on C7 axial	0.080

**C[C@]12CCCC[C@H]1C[C@H]2NC[C@]1(F)CCSC1**

conformer	shape	ΔE (eV)
1	C8-C9-N10-C11 -73°; C9-N10-C11-C12 179°; N10-C11-C12-F13 58°; C1 on C2 axial; C9 on C2 axial; C8 on C7 axial	0.000
2	C8-C9-N10-C11 -71°; C9-N10-C11-C12 -178°; N10-C11-C12-F13 -61°; C1 on C2 axial; C9 on C2 axial; C8 on C7 axial	0.021
3	C8-C9-N10-C11 169°; C9-N10-C11-C12 76°; N10-C11-C12-F13 -75°; C1 on C2 axial; C9 on C2 axial; C8 on C7 axial	0.026
4	C8-C9-N10-C11 172°; C9-N10-C11-C12 176°; N10-C11-C12-F13 -67°; C1 on C2 axial; C9 on C2 axial; C8 on C7 axial	0.071
5	C8-C9-N10-C11 -104°; C9-N10-C11-C12 76°; N10-C11-C12-F13 -73°; C1 on C2 axial; C9 on C2 axial; C8 on C7 axial	0.080